**Conformers, computed (isolated molecules, atoms numbered as in the SMILES, hydrogens last, ±0.004 eV)**

OCC[C@@]12CCC[C@@]1(OC(F)(F)F)OCN[C@H]1CCO[C@H]12:

| conformer | shape | energy above the lowest (eV) |
| --- | --- | --- |
| 1 | H22-O1-C2-C3 -8°; O1-C2-C3-C4 -68°; C2-C3-C4-C5 -177°; C7-C8-O9-C10 46°; C8-O9-C10-F11 -82°; hydrogen bond O1-H···O20 1.91 Å; hydrogen bond N16-H···O1 2.02 Å | 0.000 |
| 2 | H22-O1-C2-C3 -8°; O1-C2-C3-C4 66°; C2-C3-C4-C5 21°; C7-C8-O9-C10 45°; C8-O9-C10-F11 -80°; hydrogen bond O1-H···O20 1.85 Å | 0.018 |
| 3 | H22-O1-C2-C3 -11°; O1-C2-C3-C4 67°; C2-C3-C4-C5 22°; C7-C8-O9-C10 46°; C8-O9-C10-F11 162°; hydrogen bond O1-H···O20 1.84 Å | 0.127 |
| 4 | H22-O1-C2-C3 65°; O1-C2-C3-C4 -74°; C2-C3-C4-C5 -154°; C7-C8-O9-C10 47°; C8-O9-C10-F11 161°; hydrogen bond O1-H···N16 1.83 Å | 0.240 |

OCC[C@@]12CCC[C@@H]1[C@H]1CCCC[C@H]1C2:

| conformer | shape | energy above the lowest (eV) |
| --- | --- | --- |
| 1 | H16-O1-C2-C3 58°; O1-C2-C3-C4 176°; C2-C3-C4-C5 70°; C8 on C9 equatorial; C15 on C14 axial | 0.000 |
| 2 | H16-O1-C2-C3 180°; O1-C2-C3-C4 -178°; C2-C3-C4-C5 -54°; C8 on C9 equatorial; C15 on C14 axial | 0.019 |
| 3 | H16-O1-C2-C3 60°; O1-C2-C3-C4 65°; C2-C3-C4-C5 65°; C8 on C9 equatorial; C15 on C14 axial | 0.045 |
| 4 | H16-O1-C2-C3 70°; O1-C2-C3-C4 -71°; C2-C3-C4-C5 -49°; C8 on C9 equatorial; C15 on C14 axial | 0.048 |
| 5 | H16-O1-C2-C3 178°; O1-C2-C3-C4 73°; C2-C3-C4-C5 56°; C8 on C9 axial; C15 on C14 equatorial | 0.068 |

OCC[C@@]12CCC[C@@H]1CC[C@@H]2C[C@H]1CC[C@H]2CCC[C@@H]21:

| conformer | shape | energy above the lowest (eV) |
| --- | --- | --- |
| 1 | H21-O1-C2-C3 -176°; O1-C2-C3-C4 -68°; C2-C3-C4-C5 -47°; C10-C11-C12-C13 64°; C11-C12-C13-C14 63° | 0.000 |
| 2 | H21-O1-C2-C3 -62°; O1-C2-C3-C4 85°; C2-C3-C4-C5 72°; C10-C11-C12-C13 60°; C11-C12-C13-C14 62° | 0.029 |
| 3 | H21-O1-C2-C3 177°; O1-C2-C3-C4 170°; C2-C3-C4-C5 174°; C10-C11-C12-C13 65°; C11-C12-C13-C14 63° | 0.040 |
| 4 | H21-O1-C2-C3 -175°; O1-C2-C3-C4 -69°; C2-C3-C4-C5 -46°; C10-C11-C12-C13 170°; C11-C12-C13-C14 174° | 0.061 |
| 5 | H21-O1-C2-C3 -178°; O1-C2-C3-C4 -83°; C2-C3-C4-C5 180°; C10-C11-C12-C13 61°; C11-C12-C13-C14 62° | 0.087 |

OCC[C@@]12CCC[C@@H]1CC[C@H]2C[C@@H]1CC[C@H]2CCC[C@@H]21:

| conformer | shape | energy above the lowest (eV) |
| --- | --- | --- |
| 1 | H21-O1-C2-C3 -180°; O1-C2-C3-C4 66°; C2-C3-C4-C5 58°; C10-C11-C12-C13 -66°; C11-C12-C13-C14 -62° | 0.000 |
| 2 | H21-O1-C2-C3 -57°; O1-C2-C3-C4 -176°; C2-C3-C4-C5 -53°; C10-C11-C12-C13 -177°; C11-C12-C13-C14 -168° | 0.001 |
| 3 | H21-O1-C2-C3 65°; O1-C2-C3-C4 61°; C2-C3-C4-C5 -69°; C10-C11-C12-C13 -69°; C11-C12-C13-C14 -66° | 0.052 |
| 4 | H21-O1-C2-C3 58°; O1-C2-C3-C4 177°; C2-C3-C4-C5 -61°; C10-C11-C12-C13 -62°; C11-C12-C13-C14 -62° | 0.057 |
| 5 | H21-O1-C2-C3 174°; O1-C2-C3-C4 165°; C2-C3-C4-C5 57°; C10-C11-C12-C13 -153°; C11-C12-C13-C14 -172° | 0.062 |

OCC[C@@]12CCC[C@@H]1CCN[C@@H]2NCc1ccccc1:

| conformer | shape | energy above the lowest (eV) |
| --- | --- | --- |
| 1 | H21-O1-C2-C3 -172°; O1-C2-C3-C4 -73°; C2-C3-C4-C5 -169°; N11-C12-N13-C14 93°; C12-N13-C14-C15 -56° | 0.000 |
| 2 | H21-O1-C2-C3 -177°; O1-C2-C3-C4 -82°; C2-C3-C4-C5 177°; N11-C12-N13-C14 72°; C12-N13-C14-C15 169°; C3 on C4 equatorial; C5 on C4 axial; C7 on C8 equatorial; N13 on C12 equatorial | 0.015 |
| 3 | H21-O1-C2-C3 61°; O1-C2-C3-C4 -78°; C2-C3-C4-C5 -171°; N11-C12-N13-C14 118°; C12-N13-C14-C15 -59°; hydrogen bond O1-H···N11 1.84 Å | 0.037 |
| 4 | H21-O1-C2-C3 175°; O1-C2-C3-C4 74°; C2-C3-C4-C5 -54°; N11-C12-N13-C14 61°; C12-N13-C14-C15 71° | 0.042 |
| 5 | H21-O1-C2-C3 -178°; O1-C2-C3-C4 -81°; C2-C3-C4-C5 179°; N11-C12-N13-C14 71°; C12-N13-C14-C15 178° | 0.047 |

OCC[C@@]12CCC[C@@H]1CCN[C@H]2NCc1ccccc1:

| conformer | shape | energy above the lowest (eV) |
| --- | --- | --- |
| 1 | H21-O1-C2-C3 68°; O1-C2-C3-C4 -48°; C2-C3-C4-C5 78°; N11-C12-N13-C14 -83°; C12-N13-C14-C15 -73°; C3 on C4 axial; C5 on C4 equatorial; C7 on C8 axial; N13 on C12 equatorial; hydrogen bond O1-H···N13 2.02 Å | 0.000 |
| 2 | H21-O1-C2-C3 -178°; O1-C2-C3-C4 -65°; C2-C3-C4-C5 81°; N11-C12-N13-C14 -53°; C12-N13-C14-C15 -177°; C3 on C4 equatorial; C5 on C4 axial; C7 on C8 equatorial; N13 on C12 axial | 0.115 |
| 3 | H21-O1-C2-C3 177°; O1-C2-C3-C4 58°; C2-C3-C4-C5 -80°; N11-C12-N13-C14 -103°; C12-N13-C14-C15 69°; C3 on C4 axial; C5 on C4 equatorial; C7 on C8 axial; N13 on C12 equatorial | 0.149 |
| 4 | H21-O1-C2-C3 -68°; O1-C2-C3-C4 -80°; C2-C3-C4-C5 -70°; N11-C12-N13-C14 -72°; C12-N13-C14-C15 -173°; C3 on C4 axial; C5 on C4 equatorial; C7 on C8 axial; N13 on C12 equatorial | 0.161 |
| 5 | H21-O1-C2-C3 -180°; O1-C2-C3-C4 85°; C2-C3-C4-C5 -154°; N11-C12-N13-C14 -60°; C12-N13-C14-C15 -69°; C3 on C4 equatorial; C5 on C4 axial; C7 on C8 equatorial; N13 on C12 axial | 0.178 |